Proton affinities, calculated (gas phase, 298.15 K, from a machine-learned potential, ±0.6 kcal/mol):

**COCC#CCCC(C)=O**

ion formed	atom	proton affinity (kcal/mol)
COCC#CCCC(C)=[OH+]	O	211.4
C[OH+]CC#CCCC(C)=O	O	210.5

**CC(O)C(C)O**

ion formed	atom	proton affinity (kcal/mol)
CC(O)C(C)[OH2+]	O	197.2

**S=C(CC1CC1)c1ccc(Cl)cc1**

ion formed	atom	proton affinity (kcal/mol)
[SH+]=C(CC1CC1)c1ccc(Cl)cc1	S	210.8

**O=C(OO)C1CCCC(CO)C1**

ion formed	atom	proton affinity (kcal/mol)
OCC1CCCC(C(=[OH+])OO)C1	O	204.6
O=C(OO)C1CCCC(C[OH2+])C1	O	193.1

**NC(=O)c1cccc2ncnc(NNB(O)O)c12**

ion formed	atom	proton affinity (kcal/mol)
NC(=O)c1cccc2nc[nH+]c(NNB(O)O)c12	N	235.3
NC(=O)c1cccc2[nH+]cnc(NNB(O)O)c12	N	233.4
NC(=O)c1cccc2ncnc(N[NH2+]B(O)O)c12	N	222.0
NC(=O)c1cccc2ncnc([NH2+]NB(O)O)c12	N	215.6
NC(=[OH+])c1cccc2ncnc(NNB(O)O)c12	O	198.8

**CS(=O)(=O)c1cc(C(=O)O)cc(F)n1**

ion formed	atom	proton affinity (kcal/mol)
CS(=O)(=O)c1cc(C(=O)O)cc(F)[nH+]1	N	202.5
CS(=O)(=[OH+])c1cc(C(=O)O)cc(F)n1	O	194.2
CS(=O)(=O)c1cc(C(O)=[OH+])cc(F)n1	O	180.6

**CC(=O)c1nc(C2CC2)cc([N+](=O)[O-])n1**

ion formed	atom	proton affinity (kcal/mol)
CC(=O)c1nc(C2CC2)cc([N+](=O)[O-])[nH+]1	N	213.3
CC(=O)c1nc([N+](=O)[O-])cc(C2CC2)[nH+]1	N	212.7
CC(=[OH+])c1nc(C2CC2)cc([N+](=O)[O-])n1	O	201.8

**NCN1CCN(O)CC1**

ion formed	atom	proton affinity (kcal/mol)
NC[NH+]1CCN(O)CC1	N	231.0
[NH3+]CN1CCN(O)CC1	N	221.2
NCN1CC[NH+](O)CC1	N	220.9

**CCC(=O)OCC#N**

ion formed	atom	proton affinity (kcal/mol)
CCC(=[OH+])OCC#N	O	187.8

**Cc1ccc(C(=O)O)c([N+](=O)[O-])c1**

ion formed	atom	proton affinity (kcal/mol)
Cc1ccc(C(O)=[OH+])c([N+](=O)[O-])c1	O	203.7

**CS(=O)(=O)C1CC(=O)N([N+](=O)[O-])C1**

ion formed	atom	proton affinity (kcal/mol)
CS(=O)(=O)C1CC(=[OH+])N([N+](=O)[O-])C1	O	200.4
CS(=O)(=[OH+])C1CC(=O)N([N+](=O)[O-])C1	O	182.8